Conformers, calculated (gas phase, atoms numbered as in the SMILES, hydrogens last, machine-learned potential, ±0.1 kcal/mol)

C#C[C@@H]1COCC[C@@]1(O)C(=O)O:

conformer: shape | ΔE (kcal/mol)
- 1: C7-C8-O9-H21 138°; C7-C8-C10-O11 -124°; C8-C10-O12-H22 178°; C2 on C3 equatorial; O9 on C8 axial; C10 on C8 equatorial; hydrogen bond O9-H···O11 2.07 Å | 0.00
- 2: C7-C8-O9-H21 -156°; C7-C8-C10-O11 74°; C8-C10-O12-H22 -3°; C2 on C3 equatorial; O9 on C8 axial; C10 on C8 equatorial; hydrogen bond O12-H···O9 1.95 Å | 0.84
- 3: C7-C8-O9-H21 177°; C7-C8-C10-O11 52°; C8-C10-O12-H22 -177°; C2 on C3 equatorial; O9 on C8 axial; C10 on C8 equatorial | 1.30
- 4: C7-C8-O9-H21 27°; C7-C8-C10-O11 48°; C8-C10-O12-H22 -2°; C2 on C3 equatorial; O9 on C8 axial; C10 on C8 equatorial; hydrogen bond O12-H···O9 1.95 Å | 3.95
- 5: C7-C8-O9-H21 133°; C7-C8-C10-O11 -123°; C8-C10-O12-H22 -1°; C2 on C3 equatorial; O9 on C8 axial; C10 on C8 equatorial; hydrogen bond O9-H···O11 2.00 Å | 5.28

C#C[C@@H]1COCC[C@]1(O)C(=O)O:

- 1: C7-C8-O9-H21 -133°; C7-C8-C10-O11 122°; C8-C10-O12-H22 -179°; C2 on C3 equatorial; O9 on C8 equatorial; C10 on C8 axial; hydrogen bond O9-H···O11 2.01 Å | 0.00
- 2: C7-C8-O9-H21 -152°; C7-C8-C10-O11 151°; C8-C10-O12-H22 -177°; C2 on C3 axial; O9 on C8 axial; C10 on C8 equatorial; hydrogen bond O9-H···O11 2.11 Å | 0.45
- 3: C7-C8-O9-H21 -112°; C7-C8-C10-O11 110°; C8-C10-O12-H22 -12°; C2 on C3 axial; O9 on C8 axial; C10 on C8 equatorial; hydrogen bond O9-H···O11 1.93 Å | 0.66
- 4: C7-C8-O9-H21 -169°; C7-C8-C10-O11 -48°; C8-C10-O12-H22 177°; C2 on C3 equatorial; O9 on C8 equatorial; C10 on C8 axial | 0.83
- 5: C7-C8-O9-H21 -171°; C7-C8-C10-O11 -8°; C8-C10-O12-H22 -179°; C2 on C3 axial; O9 on C8 axial; C10 on C8 equatorial | 1.51

CO/C(C[N+](=O)[O-])=N\CCC#N:

- 1: C1-O2-C3-C4 25°; O2-C3-C4-N5 60°; C3-C4-N5-O6 -155°; C3-N8-C9-C10 97°; N8-C9-C10-C11 -60° | 0.00
- 2: C1-O2-C3-C4 -2°; O2-C3-C4-N5 73°; C3-C4-N5-O6 10°; C3-N8-C9-C10 -179°; N8-C9-C10-C11 -179° | 1.01
- 3: C1-O2-C3-C4 -3°; O2-C3-C4-N5 -72°; C3-C4-N5-O6 -10°; C3-N8-C9-C10 -165°; N8-C9-C10-C11 65° | 1.02
- 4: C1-O2-C3-C4 32°; O2-C3-C4-N5 174°; C3-C4-N5-O6 -90°; C3-N8-C9-C10 97°; N8-C9-C10-C11 -62° | 1.29

CC(C)c1ccc(N(C)C)cc1:

- 1: C1-C2-C4-C5 118°; C6-C7-N8-C9 161° | 0.00
- 2: C1-C2-C4-C5 123°; C6-C7-N8-C9 49° | 0.37

OB(OC(F)F)[C@@H]1CCCc2nncnc2C1:

- 1: H18-O1-B2-O3 180°; O1-B2-O3-C4 3°; B2-O3-C4-F5 -152°; O1-B2-C7-C8 119° | 0.00
- 2: H18-O1-B2-O3 -180°; O1-B2-O3-C4 3°; B2-O3-C4-F5 -152°; O1-B2-C7-C8 2° | 0.07
- 3: H18-O1-B2-O3 2°; O1-B2-O3-C4 6°; B2-O3-C4-F5 -56°; O1-B2-C7-C8 11° | 0.10
- 4: H18-O1-B2-O3 2°; O1-B2-O3-C4 8°; B2-O3-C4-F5 -55°; O1-B2-C7-C8 154° | 0.51
- 5: H18-O1-B2-O3 -3°; O1-B2-O3-C4 -9°; B2-O3-C4-F5 -62°; O1-B2-C7-C8 107° | 0.74

[SiH3][SiH2]OCCl:

- 1: Si1-Si2-O3-C4 -79°; Si2-O3-C4-Cl5 66° | 0.00
- 2: Si1-Si2-O3-C4 160°; Si2-O3-C4-Cl5 65° | 0.48
- 3: Si1-Si2-O3-C4 92°; Si2-O3-C4-Cl5 80° | 1.76
- 4: Si1-Si2-O3-C4 -180°; Si2-O3-C4-Cl5 -179° | 2.79